**Bond dissociation enthalpies of O=[N+]([O-])C12Cc3nnncc3CC1NCS2, computed (isolated molecules, 298.15 K, some bonds left out, from a machine-learned potential, ±3 kJ/mol)**

bond: radicals formed; bond dissociation enthalpy (kJ/mol)
C-H: O=[N+]([O-])C12[CH]c3nnncc3CC1NCS2 + hydrogen atom, [H]; 371.3
C-H: O=[N+]([O-])C12Cc3nnn[c]c3CC1NCS2 + hydrogen atom, [H]; 448.0
C-H: O=[N+]([O-])C12Cc3nnncc3[CH]C1NCS2 + hydrogen atom, [H]; 361.4
C-H: O=[N+]([O-])C12Cc3nnncc3C[C]1NCS2 + hydrogen atom, [H]; 381.1
N-H: O=[N+]([O-])C12Cc3nnncc3CC1[N]CS2 + hydrogen atom, [H]; 403.6
C-H: O=[N+]([O-])C12Cc3nnncc3CC1N[CH]S2 + hydrogen atom, [H]; 388.4